**Calculated reaction enthalpies from bond strengths (isolated molecules, 298.15 K, bond dissociation enthalpies in kJ/mol, from a machine-learned potential, ±2 kJ/mol)**

O=C(O)CC#CCc1ccco1 + CCl (chloromethane) → C (methane) + O=C(O)CC#CCc1ccc(Cl)o1; broken H-C in O=C(O)CC#CCc1ccco1 500.8, C-Cl in CCl (chloromethane) 349.7; formed H-C in C (methane) 438.0, C-Cl in O=C(O)CC#CCc1ccc(Cl)o1 423.8; ΔH 850.5 - 861.8 = -11.3 kJ/mol

C=CCC(O)O + OO (hydrogen peroxide) → OC(O)O + C=CCO (allyl alcohol); broken C-C in C=CCC(O)O 325.2, O-O in OO (hydrogen peroxide) 209.5; formed C-O in OC(O)O 441.6, C-O in C=CCO (allyl alcohol) 331.2; ΔH 534.7 - 772.8 = -238.1 kJ/mol

CC(C)(C)c1nccc(C#N)n1 + OO (hydrogen peroxide) → N#CO + CC(C)(C)c1nccc(O)n1; broken C-C in CC(C)(C)c1nccc(C#N)n1 516.0, O-O in OO (hydrogen peroxide) 209.5; formed C-O in N#CO 491.9, C-O in CC(C)(C)c1nccc(O)n1 482.6; ΔH 725.5 - 974.5 = -249.0 kJ/mol